Tautomeric equilibria (computed, gas phase, 298.15 K, ±2 kJ/mol):

tautomer A: tautomer B, ΔH (A to B) (kJ/mol), ΔG (A to B) (kJ/mol)
CC(=O)C1CC(C#N)CC=C1O: CC(=O)C1CC(C#N)CCC1=O, -39, -39
C=C(O)C1CC(C#N)CC=C1O: CC(=O)C1CC(C#N)CCC1=O, -88, -91
CC(=O)C1=C(O)CCC(C#N)C1: CC(=O)C1CC(C#N)CCC1=O, 14, 10
C=C(O)C1CC(C#N)CCC1=O: CC(=O)C1CC(C#N)CCC1=O, -50, -55
CSc1cc[nH]c(=O)n1: CSc1ccnc(O)n1, -2, -1
CSc1ccnc(=O)[nH]1: CSc1ccnc(O)n1, -27, -26
N=c1[nH]cccc1Br: Nc1ncccc1Br, -60, -60